# Bond lengths and angles of CS(=O)(=O)C[C@]1(O)C[C@H]([C@@H](O)CN)Cc2nnoc21 (computed, isolated molecules, atoms numbered as in the SMILES, hydrogens last)

| bond | length (Å) |
| --- | --- |
| C1-S2 | 1.763 |
| S2=O3 | 1.432 |
| S2=O4 | 1.442 |
| S2-C5 | 1.796 |
| C5-C6 | 1.536 |
| C6-O7 | 1.412 |
| C6-C8 | 1.536 |
| C8-C9 | 1.532 |
| C9-C10 | 1.521 |
| C10-O11 | 1.415 |
| C10-C12 | 1.521 |
| C12-N13 | 1.464 |
| C9-C14 | 1.535 |
| C14-C15 | 1.484 |
| C15:N16 | 1.378 |
| N16:N17 | 1.250 |
| N17:O18 | 1.455 |
| O18:C19 | 1.332 |
| C19-C6 | 1.501 |
| C19:C15 | 1.352 |
| C1-H20 | 1.084 |
| C1-H21 | 1.088 |
| C1-H22 | 1.086 |
| C5-H23 | 1.091 |
| C5-H24 | 1.090 |
| O7-H25 | 0.969 |
| C8-H26 | 1.089 |
| C8-H27 | 1.091 |
| C9-H28 | 1.094 |
| C10-H29 | 1.101 |
| O11-H30 | 0.966 |
| C12-H31 | 1.089 |
| C12-H32 | 1.094 |
| N13-H33 | 1.011 |
| N13-H34 | 1.009 |
| C14-H35 | 1.092 |
| C14-H36 | 1.090 |

| angle | value (degrees) |
| --- | --- |
| C1-S2-O3 | 107.3 |
| C1-S2-O4 | 108.1 |
| C1-S2-C5 | 106.4 |
| O3-S2-O4 | 119.6 |
| O3-S2-C5 | 106.4 |
| O4-S2-C5 | 108.3 |
| S2-C5-C6 | 118.3 |
| C5-C6-O7 | 111.2 |
| C5-C6-C8 | 107.6 |
| C5-C6-C19 | 114.1 |
| O7-C6-C8 | 106.5 |
| O7-C6-C19 | 111.0 |
| C8-C6-C19 | 105.9 |
| C6-C8-C9 | 112.5 |